# Heats of reaction, computed (gas phase, 298.15 K, from a machine-learned potential, ±0.7 kcal/mol)

reaction: reaction enthalpy (kcal/mol); ΔG (kcal/mol); log10 K
- CB(O)O + CN=C(C)c1ccc([N+](=O)[O-])cc1 = CN=C(CB(O)O)c1ccc([N+](=O)[O-])cc1 + methane (C): -5.2; -1.6; 1.2
- CCB(O)O + CN=Cc1ccc([N+](=O)[O-])cc1 = CN=C(CB(O)O)c1ccc([N+](=O)[O-])cc1 + methane (C): -8.5; -5.3; 3.9
- CN=C(CBr)OCCl + hydrogen chloride (Cl) = CN=C(CBr)OC + chlorine (ClCl): 28.9; 28.4; -20.8
- COC(CBr)=NCCl + hydrogen chloride (Cl) = CN=C(CBr)OC + chlorine (ClCl): 29.9; 28.7; -21.0
- 2-ethylthiophene (CCc1cccs1) + CN=CCC#N = CN=C(CC#N)Cc1cccs1 + methane (C): -6.0; -3.4; 2.5
- CNC(CC#N)Cc1cccs1 = CN=C(CC#N)Cc1cccs1 + hydrogen ([H][H]): 23.0; 13.7; -10.0
- CN=C(CC(=O)O)Cc1ccc(OC)cc1Cl + hydrogen chloride (Cl) = CN=C(CC(=O)O)Cc1ccc(OC)cc1 + chlorine (ClCl): 30.4; 29.2; -21.4
- CN=C(CC(=O)O)Cc1ccc(OC)c([N+](=O)[O-])c1 + water (O) = CN=C(CC(=O)O)Cc1ccc(OC)cc1 + nitric acid (O[N+](=O)[O-]): 22.8; 21.8; -16.0
- CN=C(CC(=O)O)S(=O)CCl + hydrogen chloride (Cl) = CN=C(CC(=O)O)S(C)=O + chlorine (ClCl): 21.1; 21.6; -15.8
- CN=C(CC(=O)NC)S(C)=O + water (O) = CN=C(CC(=O)O)S(C)=O + methylamine (CN): 9.1; 8.9; -6.5
- CCC(=O)OC + CN=COC = CN=C(CC(=O)OC)OC + methane (C): -3.9; -1.9; 1.4
- CN=C(CC(=O)O)OC + methanol (CO) = CN=C(CC(=O)OC)OC + water (O): -5.1; -3.8; 2.8
- CN=C(CC1CC1)c1ccc([N+](=O)[O-])cc1 + water (O) = CN=C(CC1CC1)c1ccccc1 + nitric acid (O[N+](=O)[O-]): 30.6; 29.1; -21.3
- methylcyclopropane (CC1CC1) + CN=C(C)c1ccccc1 = CN=C(CC1CC1)c1ccccc1 + methane (C): -2.1; 0.1; -0.1
- CN=C(c1ccncc1)C(Cl)C1CO1 + hydrogen chloride (Cl) = CN=C(CC1CO1)c1ccncc1 + chlorine (ClCl): 27.0; 26.9; -19.7
- CN=C(CC1(Cl)CO1)c1ccncc1 + hydrogen chloride (Cl) = CN=C(CC1CO1)c1ccncc1 + chlorine (ClCl): 31.5; 30.7; -22.5
- O=CCC(Cc1ccccc1)=NCCl + hydrogen chloride (Cl) = CN=C(CC=O)Cc1ccccc1 + chlorine (ClCl): 29.3; 28.2; -20.7
- CN=C(CC=O)Cc1ccc(Cl)cc1 + hydrogen chloride (Cl) = CN=C(CC=O)Cc1ccccc1 + chlorine (ClCl): 29.3; 28.6; -21.0
- CN=C(CC(O)C#N)c1ccc(N)cc1 = CN=C(CC=O)c1ccc(N)cc1 + hydrogen cyanide (C#N): 17.3; 5.2; -3.8
- CN=C(CC(O)OC)c1ccc(N)cc1 = CN=C(CC=O)c1ccc(N)cc1 + methanol (CO): 12.4; -0.8; 0.6
- CN=C(CCC(N)=O)C(=O)OC = CN=C(CCC#N)C(=O)OC + water (O): 17.9; 6.0; -4.4
- CN=C(CCC#N)C(=O)OCCl + hydrogen chloride (Cl) = CN=C(CCC#N)C(=O)OC + chlorine (ClCl): 27.2; 25.8; -18.9
- CNC(CCC#N)C(C)(C)C = CN=C(CCC#N)C(C)(C)C + hydrogen ([H][H]): 20.5; 11.7; -8.5
- CCC#N + CN=C(C)C(C)(C)C = CN=C(CCC#N)C(C)(C)C + methane (C): -0.9; 2.1; -1.5